Distorted molecules: computed positions (pm) and forces (nN, ±0.014); atoms in the order of the SMILES, hydrogens last

COC/C=C\P(=O)(O)O

Energy above the relaxed shape: 52 zJ

{"atoms": ["C", "O", "C", "C", "C", "P", "O", "O", "O", "H", "H", "H", "H", "H", "H", "H", "H", "H"],
 "positions": [[85.5, -204.8, -82.2], [-11.6, -139.2, -24.4], [-89.6, -52.0, -112.9], [-164.9, 55.4, -39.7], [-109.3, 134.4, 52.6], [63.0, 122.5, 98.7], [155.6, 115.0, -14.3], [69.7, 5.3, 204.4], [85.0, 248.3, 192.7], [159.0, -134.9, -122.2], [46.8, -268.4, -162.2], [131.7, -267.2, -6.2], [-157.7, -114.1, -171.6], [-17.2, -5.6, -180.5], [-269.4, 68.4, -64.7], [-169.2, 209.1, 103.0], [37.9, -74.6, 159.5], [163.2, 296.7, 164.8]],
 "forces": [[4.463, -2.813, -3.186], [-7.601, 5.347, 3.707], [1.345, -1.147, -0.001], [0.44, -0.434, 0.399], [-0.022, 0.021, 0.043], [0.135, 0.061, 0.027], [-0.072, 0.003, 0.011], [-0.091, -0.003, -0.061], [-0.006, -0.029, -0.023], [0.598, -0.241, -0.357], [0.408, -0.395, -0.356], [0.343, -0.24, -0.183], [0.092, -0.057, 0.137], [-0.102, 0.06, -0.079], [0.029, -0.079, -0.05], [0.005, 0.031, -0.009], [0.056, -0.088, -0.02], [-0.017, 0.002, 0.002]]}

Bond to hydrogen, length, relaxed length, force on H away from its neighbour:
C1–H10 109.0 109.0 0.380
C1–H11 109.3 109.3 0.346
C1–H12 108.6 108.6 0.156
C3–H13 109.3 109.3 -0.099
C3–H14 109.4 109.4 0.007
C4–H15 108.2 108.2 -0.026
C5–H16 108.2 108.2 0.014
O8–H17 97.0 97.0 0.063
O9–H18 96.1 96.1 -0.013

COC[C@@H](Br)C(=O)O

Energy above the relaxed shape: 50 zJ

{"atoms": ["C", "O", "C", "C", "Br", "C", "O", "O", "H", "H", "H", "H", "H", "H", "H"],
 "positions": [[7.5, 234.1, -53.8], [2.5, 118.1, 23.6], [-78.5, 19.7, -35.6], [-54.0, -106.7, 51.4], [-173.8, -248.2, -9.6], [84.0, -155.7, 33.8], [155.9, -148.0, -59.9], [127.5, -217.2, 155.9], [-97.2, 273.9, -74.4], [51.3, 212.0, -152.1], [64.9, 308.9, -7.4], [-182.9, 43.1, -37.2], [-40.7, -5.3, -137.0], [-84.1, -88.1, 155.3], [218.3, -246.8, 139.3]],
 "forces": [[-3.062, -0.396, -2.85], [-0.371, -0.049, 0.686], [2.615, -2.444, 0.259], [-2.596, 1.864, -0.789], [0.103, 0.036, -0.058], [2.518, -2.317, 5.015], [0.057, 0.321, -1.344], [-0.915, 1.341, -2.841], [1.791, -0.541, 0.568], [0.033, 0.082, 0.159], [1.088, 1.16, 1.36], [-1.034, 0.585, 0.001], [-0.626, 0.457, 0.498], [0.832, -0.244, -0.582], [-0.433, 0.146, -0.081]]}

Bond to hydrogen, length, relaxed length, force on H away from its neighbour:
C1–H9 113.9 109.4 -1.938
C1–H10 109.9 109.3 -0.146
C1–H11 105.1 108.6 2.020
C3–H12 107.0 109.4 1.137
C3–H13 111.1 109.4 -0.771
C4–H14 109.8 108.4 -0.820
O8–H15 96.9 96.6 -0.436

C=C[C@@H]1CC[C@@H]1SC

Energy above the relaxed shape: 1307 zJ

{"atoms": ["C", "C", "C", "C", "C", "C", "S", "C", "H", "H", "H", "H", "H", "H", "H", "H", "H", "H", "H", "H"],
 "positions": [[-93.0, -221.9, 130.9], [-35.2, -137.9, 70.0], [-60.6, -38.9, -45.9], [-7.5, -80.0, -190.1], [15.6, 77.6, -209.8], [4.2, 104.8, -61.4], [172.7, 141.0, 11.6], [113.7, 161.1, 201.7], [-60.9, -271.6, 222.4], [-224.8, -188.5, 137.0], [98.1, -133.8, 82.6], [-180.9, -50.4, -67.7], [-53.0, -126.0, -260.4], [100.3, -117.0, -179.3], [-101.1, 125.3, -270.2], [111.6, 114.3, -254.0], [-70.2, 184.6, -28.4], [48.4, 238.8, 186.3], [170.1, 166.9, 257.8], [63.8, 73.2, 240.0]],
 "forces": [[-17.084, -8.495, 11.898], [18.819, 14.483, -11.87], [-5.17, -4.305, -0.849], [10.699, 8.362, 9.05], [-4.827, 1.16, -3.74], [-2.407, 0.16, 2.512], [-2.386, -1.086, 3.01], [-25.274, -6.769, -28.709], [0.096, -0.538, -1.204], [5.543, -2.79, -0.714], [-5.745, -0.468, -0.292], [3.897, 2.138, 1.515], [-5.795, -5.272, -6.687], [-2.353, -0.074, -0.184], [6.217, -1.817, 2.552], [-1.879, -0.447, -0.363], [2.023, -1.224, -0.701], [-2.139, 2.824, 0.605], [29.064, 5.014, 25.597], [-1.299, -0.856, -1.428]]}

Bond to hydrogen, length, relaxed length, force on H away from its neighbour:
C1–H9 109.0 108.0 -0.737
C1–H10 136.1 108.3 -6.084
C2–H11 134.0 108.5 -5.759
C3–H12 122.8 109.2 -4.287
C4–H13 95.5 108.6 10.218
C4–H14 114.5 108.9 -2.209
C5–H15 139.8 108.8 -6.913
C5–H16 111.9 108.8 -1.616
C6–H17 114.0 109.0 -2.380
C8–H18 102.7 108.8 3.407
C8–H19 79.8 108.7 38.920
C8–H20 108.1 108.8 0.790

N#Cc1ccc(CCBr)cc1

Energy above the relaxed shape: 36 zJ

{"atoms": ["N", "C", "C", "C", "C", "C", "C", "C", "Br", "C", "C", "H", "H", "H", "H", "H", "H", "H", "H"],
 "positions": [[139.0, -246.2, 406.2], [115.5, -183.3, 309.1], [80.9, -105.3, 193.2], [123.9, -145.6, 66.6], [88.7, -74.1, -47.9], [14.3, 45.8, -34.3], [-22.3, 119.8, -159.1], [-153.3, 72.3, -211.5], [-205.4, 170.3, -375.7], [-32.4, 84.2, 91.5], [4.7, 12.4, 202.6], [183.9, -236.1, 58.8], [130.0, -103.6, -141.1], [-32.1, 228.2, -135.7], [57.2, 112.4, -233.5], [-234.1, 81.9, -141.6], [-145.1, -36.4, -245.0], [-88.0, 173.2, 102.0], [-28.7, 41.7, 300.3]],
 "forces": [[-0.64, 1.966, -3.164], [0.353, -1.453, 2.914], [-0.08, 0.614, -0.854], [0.178, -0.931, -0.325], [-0.263, 1.645, 2.693], [0.37, -1.989, -0.84], [0.589, 2.76, 0.768], [-0.067, -3.099, -2.627], [0.191, -0.347, 0.859], [1.594, -0.932, -1.053], [-0.013, -1.319, 1.49], [-0.202, 0.385, -0.098], [0.069, -0.281, -1.194], [0.188, -0.902, -0.192], [-0.269, -0.26, -0.02], [-0.485, 0.244, 0.353], [-0.411, 2.293, 0.757], [-0.942, 1.27, 0.164], [-0.159, 0.335, 0.367]]}

Bond to hydrogen, length, relaxed length, force on H away from its neighbour:
C4–H12 108.9 108.0 -0.424
C5–H13 106.1 108.1 1.154
C7–H14 111.3 108.9 -0.935
C7–H15 109.1 109.0 -0.165
C8–H16 107.3 108.6 0.617
C8–H17 114.0 108.6 -2.438
C10–H18 105.5 108.3 1.585
C11–H19 107.3 108.0 0.475